Conformers (computed, isolated molecules, atoms numbered as in the SMILES, hydrogens last, ±0.4 kJ/mol)

COC(CC(C)(C)C)(OC)c1ccncc1

conformer,shape,relative energy (kJ/mol)
1,C1-O2-C3-C4 60°; O2-C3-C4-C5 65°; C3-C4-C5-C6 -169°; O2-C3-O9-C10 -57°; O2-C3-C11-C12 -12°,0.00
2,C1-O2-C3-C4 167°; O2-C3-C4-C5 70°; C3-C4-C5-C6 -170°; O2-C3-O9-C10 63°; O2-C3-C11-C12 163°,7.27
3,C1-O2-C3-C4 179°; O2-C3-C4-C5 -1°; C3-C4-C5-C6 -62°; O2-C3-O9-C10 58°; O2-C3-C11-C12 -43°,14.21

C[Si](C)(C)[C@H](c1nncc(Br)n1)[C@H](O)C(F)F

conformer,shape,relative energy (kJ/mol)
1,C1-Si2-C5-C6 -140°; Si2-C5-C6-N7 -90°; Si2-C5-C13-O14 53°; C5-C13-O14-H30 54°; C5-C13-C15-F16 60°; hydrogen bond O14-H···N7 2.03 Å,0.00
2,C1-Si2-C5-C6 87°; Si2-C5-C6-N7 94°; Si2-C5-C13-O14 -53°; C5-C13-O14-H30 -174°; C5-C13-C15-F16 58°,1.44
3,C1-Si2-C5-C6 -81°; Si2-C5-C6-N7 -96°; Si2-C5-C13-O14 34°; C5-C13-O14-H30 70°; C5-C13-C15-F16 51°,2.15
4,C1-Si2-C5-C6 53°; Si2-C5-C6-N7 -178°; Si2-C5-C13-O14 -163°; C5-C13-O14-H30 -43°; C5-C13-C15-F16 -72°; hydrogen bond O14-H···N7 1.91 Å,7.23
5,C1-Si2-C5-C6 84°; Si2-C5-C6-N7 -77°; Si2-C5-C13-O14 -45°; C5-C13-O14-H30 163°; C5-C13-C15-F16 -63°,8.58

C[Si](C)(C)[C@H](c1nncc(Br)n1)[C@@H](O)C(F)F

conformer,shape,relative energy (kJ/mol)
1,C1-Si2-C5-C6 -59°; Si2-C5-C6-N7 -83°; Si2-C5-C13-O14 67°; C5-C13-O14-H30 40°; C5-C13-C15-F16 -54°; hydrogen bond O14-H···N7 1.94 Å,0.00
2,C1-Si2-C5-C6 45°; Si2-C5-C6-N7 91°; Si2-C5-C13-O14 63°; C5-C13-O14-H30 46°; C5-C13-C15-F16 -57°; hydrogen bond O14-H···N12 1.99 Å,3.01
3,C1-Si2-C5-C6 -176°; Si2-C5-C6-N7 -81°; Si2-C5-C13-O14 64°; C5-C13-O14-H30 44°; C5-C13-C15-F16 175°; hydrogen bond O14-H···N7 1.99 Å,9.08
4,C1-Si2-C5-C6 45°; Si2-C5-C6-N7 94°; Si2-C5-C13-O14 60°; C5-C13-O14-H30 50°; C5-C13-C15-F16 172°; hydrogen bond O14-H···N12 2.04 Å,9.82
5,C1-Si2-C5-C6 -144°; Si2-C5-C6-N7 -97°; Si2-C5-C13-O14 170°; C5-C13-O14-H30 -74°; C5-C13-C15-F16 -45°; hydrogen bond O14-H···N7 2.19 Å,12.71

N#Cc1ccc(CC(=O)C(=O)CS)cc1

conformer,shape,relative energy (kJ/mol)
1,C5-C6-C7-C8 -97°; C6-C7-C8-O9 -102°; C7-C8-C10-O11 21°; C8-C10-C12-S13 72°; C10-C12-S13-H22 -79°,0.00
2,C5-C6-C7-C8 87°; C6-C7-C8-O9 -7°; C7-C8-C10-O11 12°; C8-C10-C12-S13 71°; C10-C12-S13-H22 -80°,4.69
3,C5-C6-C7-C8 100°; C6-C7-C8-O9 99°; C7-C8-C10-O11 -10°; C8-C10-C12-S13 165°; C10-C12-S13-H22 34°,5.35
4,C5-C6-C7-C8 81°; C6-C7-C8-O9 -99°; C7-C8-C10-O11 11°; C8-C10-C12-S13 166°; C10-C12-S13-H22 34°,5.85